Bond dissociation enthalpies (calculated, isolated molecules, 298.15 K, some bonds left out, ±0.5 kcal/mol):

CC(=O)C1(CSc2ccccc2)CS1

bond	radicals formed	bond dissociation enthalpy (kcal/mol)
C-C	CC(=O)[C]1CS1 + [CH2]Sc1ccccc1	80.8
C-C	methyl radical, [CH3] + O=[C]C1(CSc2ccccc2)CS1	86.5
C-C	acetyl radical, C[C]=O + c1ccc(SC[C]2CS2)cc1	86.9
C-S	CC(=O)C1(C[S])CS1 + phenyl radical, [c]1ccccc1	88.2
C-H	CC(=O)C1([CH]Sc2ccccc2)CS1 + hydrogen atom, [H]	95.2
C-H	[CH2]C(=O)C1(CSc2ccccc2)CS1 + hydrogen atom, [H]	97.2
C-H	CC(=O)C1(CSc2ccccc2)[CH]S1 + hydrogen atom, [H]	101.2
C-H	CC(=O)C1(CSc2c[c]ccc2)CS1 + hydrogen atom, [H]	112.9
C-H	CC(=O)C1(CSc2cc[c]cc2)CS1 + hydrogen atom, [H]	113.0
C-H	CC(=O)C1(CSc2[c]cccc2)CS1 + hydrogen atom, [H]	114.0

CC(C)(C)CC(=S)OCC1CC1

bond	radicals formed	bond dissociation enthalpy (kcal/mol)
C-O	CC(C)(C)CC([O])=S + [CH2]C1CC1	62.3
C-C	tert-butyl radical, C[C](C)C + [CH2]C(=S)OCC1CC1	76.4
C-C	methyl radical, [CH3] + C[C](C)CC(=S)OCC1CC1	86.0
C-C	[CH2]C(C)(C)C + S=[C]OCC1CC1	89.6
C-H	CC(C)(C)[CH]C(=S)OCC1CC1 + hydrogen atom, [H]	90.0
C-O	CC(C)(C)C[C]=S + [O]CC1CC1	94.5
C-H	CC(C)(C)CC(=S)O[CH]C1CC1 + hydrogen atom, [H]	95.4
C-C	[CH2]OC(=S)CC(C)(C)C + [CH]1CC1	99.0
C-H	[CH2]C(C)(C)CC(=S)OCC1CC1 + hydrogen atom, [H]	102.5
C-H	CC(C)(C)CC(=S)OC[C]1CC1 + hydrogen atom, [H]	107.7
C-H	CC(C)(C)CC(=S)OCC1[CH]C1 + hydrogen atom, [H]	109.2

OC1CCC1c1ccncc1

bond	radicals formed	bond dissociation enthalpy (kcal/mol)
C-H	OC1CC[C]1c1ccncc1 + hydrogen atom, [H]	88.2
C-H	O[C]1CCC1c1ccncc1 + hydrogen atom, [H]	95.8
C-O	hydroxyl radical, [OH] + [CH]1CCC1c1ccncc1	98.3
C-H	OC1C[CH]C1c1ccncc1 + hydrogen atom, [H]	101.0
C-H	OC1[CH]CC1c1ccncc1 + hydrogen atom, [H]	101.1
O-H	[O]C1CCC1c1ccncc1 + hydrogen atom, [H]	104.0
C-C	OC1[CH]CC1 + [c]1ccncc1	104.7
C-H	OC1CCC1c1c[c]ncc1 + hydrogen atom, [H]	107.0
C-H	OC1CCC1c1[c]cncc1 + hydrogen atom, [H]	112.6

COc1cc(Br)on1

bond	radicals formed	bond dissociation enthalpy (kcal/mol)
C-O	methyl radical, [CH3] + [O]c1cc(Br)on1	72.0
C-Br	COc1c[c]on1 + bromine atom, [Br]	84.4
C-H	[CH2]Oc1cc(Br)on1 + hydrogen atom, [H]	100.0
C-O	methoxy radical, C[O] + Brc1c[c]no1	108.3
C-H	COc1[c]c(Br)on1 + hydrogen atom, [H]	123.2

FC1CC2CCCNC12

bond	radicals formed	bond dissociation enthalpy (kcal/mol)
C-H	FC1CC2CC[CH]NC12 + hydrogen atom, [H]	91.3
C-H	FC1CC2CCCN[C]12 + hydrogen atom, [H]	93.2
N-H	FC1CC2CCC[N]C12 + hydrogen atom, [H]	94.5
C-H	FC1CC2[CH]CCNC12 + hydrogen atom, [H]	96.9
C-H	FC1C[C]2CCCNC21 + hydrogen atom, [H]	98.3
C-H	FC1CC2C[CH]CNC12 + hydrogen atom, [H]	99.1
C-H	F[C]1CC2CCCNC12 + hydrogen atom, [H]	100.3
C-H	FC1[CH]C2CCCNC12 + hydrogen atom, [H]	101.6
C-F	fluorine atom, [F] + [CH]1CC2CCCNC12	115.6

CC(C)COC(=O)CN(C)C

bond	radicals formed	bond dissociation enthalpy (kcal/mol)
C-N	[CH2]C(=O)OCC(C)C + C[N]C	74.3
C-N	C[N]CC(=O)OCC(C)C + methyl radical, [CH3]	79.9
C-H	CC(C)COC(=O)[CH]N(C)C + hydrogen atom, [H]	81.2
C-C	CC(C)CO[C]=O + [CH2]N(C)C	83.3
C-C	isopropyl radical, C[CH]C + [CH2]OC(=O)CN(C)C	88.4
C-C	methyl radical, [CH3] + C[CH]COC(=O)CN(C)C	89.6
C-H	[CH2]N(C)CC(=O)OCC(C)C + hydrogen atom, [H]	92.7
C-O	CC(C)C[O] + CN(C)C[C]=O	97.7
C-H	C[C](C)COC(=O)CN(C)C + hydrogen atom, [H]	98.0
C-H	CC(C)[CH]OC(=O)CN(C)C + hydrogen atom, [H]	98.3
C-H	[CH2]C(C)COC(=O)CN(C)C + hydrogen atom, [H]	101.9